**Conformers of NC[C@@H]1NC(=O)[C@@H]1C1CC1, calculated (isolated molecules, atoms numbered as in the SMILES, hydrogens last, ±0.004 eV)**

conformer: shape, relative energy (eV)
1: H11-N1-C2-C3 169°; N1-C2-C3-N4 -65°; C5-C7-C8-C9 -23°, 0.000
2: H11-N1-C2-C3 76°; N1-C2-C3-N4 -66°; C5-C7-C8-C9 47°, 0.028
3: H11-N1-C2-C3 -79°; N1-C2-C3-N4 176°; C5-C7-C8-C9 -29°, 0.033
4: H11-N1-C2-C3 71°; N1-C2-C3-N4 178°; C5-C7-C8-C9 49°, 0.035
5: H11-N1-C2-C3 171°; N1-C2-C3-N4 -66°; C5-C7-C8-C9 168°, 0.040